Conformers, computed (gas phase, atoms numbered as in the SMILES, hydrogens last, machine-learned potential, ±0.004 eV):

**C=C(C)CC(N)=S**

conformer,shape,energy above the lowest (eV)
1,C1-C2-C4-C5 -110°; C2-C4-C5-N6 45°; C4-C5-N6-H15 -180°,0.000
2,C1-C2-C4-C5 10°; C2-C4-C5-N6 72°; C4-C5-N6-H15 -175°,0.092
3,C1-C2-C4-C5 122°; C2-C4-C5-N6 105°; C4-C5-N6-H15 1°,0.106

**CS(=O)(=O)COC(=O)/C=C/N**

conformer,shape,energy above the lowest (eV)
1,C1-S2-C5-O6 -67°; S2-C5-O6-C7 98°; C5-O6-C7-O8 -1°; O6-C7-C9-C10 -179°; C9-C10-N11-H19 170°,0.000
2,C1-S2-C5-O6 66°; S2-C5-O6-C7 -98°; C5-O6-C7-O8 -2°; O6-C7-C9-C10 -5°; C9-C10-N11-H19 166°,0.013
3,C1-S2-C5-O6 61°; S2-C5-O6-C7 104°; C5-O6-C7-O8 7°; O6-C7-C9-C10 179°; C9-C10-N11-H19 12°,0.047